## Calculated reaction enthalpies from bond strengths (gas phase, 298.15 K, bond dissociation enthalpies in kJ/mol, ±2 kJ/mol)

C=C(C)C(O)C=CC(=O)S + Cl → C=C(C)C(O)Cl + C=CC(=O)S
Broken: C-C in C=C(C)C(O)C=CC(=O)S 356, Cl-H in Cl 431
Formed: C-Cl in C=C(C)C(O)Cl 293, C-H in C=CC(=O)S 465
ΔH = 787 - 758 = 29 kJ/mol

COC(=O)C1CCC(C(F)(F)F)C1 + [H][H] → COC(=O)C1CCCC1 + FC(F)F
Broken: C-C in COC(=O)C1CCC(C(F)(F)F)C1 415, H-H in [H][H] 435
Formed: C-H in COC(=O)C1CCCC1 404, C-H in FC(F)F 446
ΔH = 850 - 850 = 0 kJ/mol